## Reaction energies, calculated (gas phase, 298.15 K, from a machine-learned potential, ±0.6 kcal/mol)

reaction	type	reaction enthalpy (kcal/mol)	Gibbs energy of reaction (kcal/mol)	log10 K
CC(C)(C)NCC(=O)O + methane, C ⇌ ethane, CC + CC(C)NCC(=O)O	exchange of groups with methane	5.1	3.8	-2.8
CC(C)(C)NCC(=O)O + methylamine, CN ⇌ CNC(=O)CNC(C)(C)C + water, O	condensation of the acid with methylamine	-8.0	-7.7	5.7
O=Cc1cc(Cl)cc(-c2ccccc2)c1 + nitric acid, O[N+](=O)[O-] ⇌ O=Cc1cc(-c2ccccc2)cc(Cl)c1[N+](=O)[O-] + water, O	nitration of the aromatic ring with nitric acid	-20.1	-18.9	13.9
O=Cc1cc(Cl)cc(-c2ccccc2)c1 + hydrogen, [H][H] ⇌ OCc1cc(Cl)cc(-c2ccccc2)c1	hydrogenation of the C=O bond	-13.8	-5.6	4.1
CC(=O)C=CC1CC1 + chlorine, ClCl ⇌ CC(=O)C=CC1CC1Cl + hydrogen chloride, Cl	chlorination of a saturated carbon	-27.8	-27.4	20.0
CC(=O)C=CC1CC1 + hydrogen cyanide, C#N ⇌ CC(O)(C#N)C=CC1CC1	addition of hydrogen cyanide to the carbonyl group	-8.0	3.3	-2.4
CC(=O)NC(N)C(=O)OCc1ccccc1 + water, O ⇌ CC(=O)NC(N)C(=O)O + benzyl alcohol, OCc1ccccc1	hydrolysis of the C(=O)-O bond	1.0	-0.7	0.5
CC(=O)NC(N)C(=O)OCc1ccccc1 + methane, C ⇌ ethane, CC + NC(NC=O)C(=O)OCc1ccccc1	exchange of groups with methane	10.2	9.7	-7.1
CN(C)CC(=O)CC#N + water, O ⇌ CN(C)CC(O)(O)CC#N	hydration of the carbonyl group	-9.6	2.6	-1.9
CN(C)CC(=O)CC#N + methane, C ⇌ hydrogen cyanide, C#N + CCC(=O)CN(C)C	exchange of groups with methane	7.5	7.0	-5.1
CS(=O)(=O)CS(=O)(=O)O + chlorine, ClCl ⇌ O=S(=O)(O)CS(=O)(=O)CCl + hydrogen chloride, Cl	chlorination of a saturated carbon	-19.3	-19.0	13.9
CS(=O)(=O)CS(=O)(=O)O + chlorine, ClCl ⇌ CS(=O)(=O)C(Cl)S(=O)(=O)O + hydrogen chloride, Cl	chlorination of a saturated carbon	-20.4	-19.8	14.5